Bonds broken and formed, computed (isolated molecules, 298.15 K, bond dissociation enthalpies in kJ/mol, ±2 kJ/mol)

C#CC(C)(C)CCl + chlorine (ClCl) -> C#CC(C)(CCl)CCl + hydrogen chloride (Cl)
Broken: C-H in C#CC(C)(C)CCl 433.5, Cl-Cl in chlorine (ClCl) 242.0
Formed: C-Cl in C#CC(C)(CCl)CCl 359.1, H-Cl in hydrogen chloride (Cl) 431.1
ΔH = 675.5 - 790.2 = -114.7 kJ/mol